Electron affinities of radicals (calculated, gas phase, 298.15 K, ±2 kJ/mol)

{"radical": "CSCC=CC(=O)CC[NH]", "anion": "CSCC=CC(=O)CC[NH-]", "electron_affinity_kj_per_mol": 136.5}
{"radical": "CSCC=CC(=O)[CH]N", "anion": "CSCC=CC(=O)[CH-]N", "electron_affinity_kj_per_mol": 156.0}
{"radical": "CSCC=CC(=O)C[NH]", "anion": "CSCC=CC(=O)C[NH-]", "electron_affinity_kj_per_mol": 162.0}
{"radical": "[CH2]C(=O)NCC(=O)C=CCSC", "anion": "[CH2-]C(=O)NCC(=O)C=CCSC", "electron_affinity_kj_per_mol": 197.7}
{"radical": "CSCC=CC(=O)[CH]C1CC1", "anion": "CSCC=CC(=O)[CH-]C1CC1", "electron_affinity_kj_per_mol": 198.6}
{"radical": "CSCC=CC(=O)[CH]NC(C)=O", "anion": "CSCC=CC(=O)[CH-]NC(C)=O", "electron_affinity_kj_per_mol": 213.9}
{"radical": "CSCC=CC(=O)[CH]F", "anion": "CSCC=CC(=O)[CH-]F", "electron_affinity_kj_per_mol": 216.8}
{"radical": "CSCC=CC(=O)[CH]Cc1ccccc1", "anion": "CSCC=CC(=O)[CH-]Cc1ccccc1", "electron_affinity_kj_per_mol": 228.0}
{"radical": "CSCC=CC(=O)[CH]CN", "anion": "CSCC=CC(=O)[CH-]CN", "electron_affinity_kj_per_mol": 229.1}
{"radical": "CSCC=CC(=O)[CH]C(N)=O", "anion": "CSCC=CC(=O)[CH-]C(N)=O", "electron_affinity_kj_per_mol": 284.7}
{"radical": "CSCC=CC(=O)C[N]C(C)=O", "anion": "CSCC=CC(=O)C[N-]C(C)=O", "electron_affinity_kj_per_mol": 313.8}
{"radical": "CSCC=CC(=O)CC([NH])=O", "anion": "CSCC=CC(=O)CC([NH-])=O", "electron_affinity_kj_per_mol": 328.0}